**Computed conformers (gas phase, atoms numbered as in the SMILES, hydrogens last, machine-learned potential, ±0.4 kJ/mol)**

C=CC(=C)/C=C/NC(C)=O:

| conformer | shape | ΔE (kJ/mol) |
| --- | --- | --- |
| 1 | C1-C2-C3-C4 44°; C2-C3-C5-C6 7°; C5-C6-N7-C8 179°; C6-N7-C8-C9 178° | 0.00 |
| 2 | C1-C2-C3-C4 173°; C2-C3-C5-C6 142°; C5-C6-N7-C8 179°; C6-N7-C8-C9 177° | 0.22 |
| 3 | C1-C2-C3-C4 -157°; C2-C3-C5-C6 22°; C5-C6-N7-C8 178°; C6-N7-C8-C9 -179° | 2.77 |
| 4 | C1-C2-C3-C4 174°; C2-C3-C5-C6 140°; C5-C6-N7-C8 176°; C6-N7-C8-C9 1° | 4.87 |
| 5 | C1-C2-C3-C4 176°; C2-C3-C5-C6 139°; C5-C6-N7-C8 1°; C6-N7-C8-C9 177° | 7.19 |

C=CC(=C)CC#N:

| conformer | shape | ΔE (kJ/mol) |
| --- | --- | --- |
| 1 | C1-C2-C3-C4 -179°; C2-C3-C5-C6 -180° | 0.00 |
| 2 | C1-C2-C3-C4 -180°; C2-C3-C5-C6 68° | 3.82 |
| 3 | C1-C2-C3-C4 37°; C2-C3-C5-C6 -178° | 12.14 |
| 4 | C1-C2-C3-C4 -36°; C2-C3-C5-C6 59° | 14.20 |
| 5 | C1-C2-C3-C4 35°; C2-C3-C5-C6 59° | 15.44 |

C=CC(=C)CF:

| conformer | shape | ΔE (kJ/mol) |
| --- | --- | --- |
| 1 | C1-C2-C3-C4 180°; C2-C3-C5-F6 -180° | 0.00 |
| 2 | C1-C2-C3-C4 38°; C2-C3-C5-F6 -175° | 10.47 |

C=CC(=C)N:

| conformer | shape | ΔE (kJ/mol) |
| --- | --- | --- |
| 1 | C1-C2-C3-C4 -172°; C2-C3-N5-H11 169° | 0.00 |
| 2 | C1-C2-C3-C4 39°; C2-C3-N5-H11 42° | 9.84 |
| 3 | C1-C2-C3-C4 -35°; C2-C3-N5-H11 158° | 13.66 |